**Conformers, calculated (isolated molecules, atoms numbered as in the SMILES, hydrogens last, machine-learned potential, ±0.004 eV)**

CN1CC[C@@]2(NN)CCCCCC[C@H]12

conformer: shape | ΔE (eV)
1: C4-C5-N6-N7 -58°; C5-N6-N7-H23 5° | 0.000
2: C4-C5-N6-N7 -56°; C5-N6-N7-H23 -104° | 0.000
3: C4-C5-N6-N7 57°; C5-N6-N7-H23 -90° | 0.024
4: C4-C5-N6-N7 77°; C5-N6-N7-H23 -152° | 0.172

CN1CC[C@@]2(Oc3ncnnc3Cc3ccccc3)SCC[C@@H]12

1: C4-C5-O6-C7 75°; C5-O6-C7-N8 -16°; N11-C12-C13-C14 117°; C12-C13-C14-C15 -36° | 0.000
2: C4-C5-O6-C7 75°; C5-O6-C7-N8 -13°; N11-C12-C13-C14 118°; C12-C13-C14-C15 139° | 0.000
3: C4-C5-O6-C7 73°; C5-O6-C7-N8 -10°; N11-C12-C13-C14 117°; C12-C13-C14-C15 -47° | 0.003
4: C4-C5-O6-C7 66°; C5-O6-C7-N8 3°; N11-C12-C13-C14 -111°; C12-C13-C14-C15 59° | 0.020

CN1CC[C@@H]2C[C@H](C(F)F)CC[C@@]21COc1nncs1

1: C6-C7-C8-F9 178°; C12-C13-C14-O15 -50°; C13-C14-O15-C16 -174°; C14-O15-C16-N17 0°; C4 on C5 equatorial; C8 on C7 equatorial; C14 on C13 equatorial; N2 on C13 axial | 0.000
2: C6-C7-C8-F9 60°; C12-C13-C14-O15 67°; C13-C14-O15-C16 -177°; C14-O15-C16-N17 0°; C4 on C5 equatorial; C8 on C7 equatorial; C14 on C13 equatorial; N2 on C13 axial | 0.007
3: C6-C7-C8-F9 -58°; C12-C13-C14-O15 -50°; C13-C14-O15-C16 179°; C14-O15-C16-N17 1°; C4 on C5 equatorial; C8 on C7 equatorial; C14 on C13 equatorial; N2 on C13 axial | 0.022
4: C6-C7-C8-F9 61°; C12-C13-C14-O15 -51°; C13-C14-O15-C16 105°; C14-O15-C16-N17 3°; C4 on C5 equatorial; C8 on C7 equatorial; C14 on C13 equatorial; N2 on C13 axial | 0.032
5: C6-C7-C8-F9 61°; C12-C13-C14-O15 -173°; C13-C14-O15-C16 176°; C14-O15-C16-N17 2°; C4 on C5 equatorial; C8 on C7 equatorial; C14 on C13 equatorial; N2 on C13 axial | 0.033

CN1CC[C@@H]2CC[C@@H](Cl)CCC[C@@H]21

conformer: shape; ΔE (eV)
1: differs in other angles; 0.000
2: differs in other angles; 0.053
3: differs in other angles; 0.091
4: differs in other angles; 0.092
5: differs in other angles; 0.186

CN1CC[C@@H]2CC[C@@H](Cl)CCC[C@H]21

1: differs in other angles; 0.000
2: differs in other angles; 0.164
3: differs in other angles; 0.165
4: differs in other angles; 0.205
5: differs in other angles; 0.326

CN1CC[C@@H]2CC[C@H](Cl)CCC[C@@H]21

1: differs in other angles; 0.000
2: differs in other angles; 0.038
3: differs in other angles; 0.125
4: differs in other angles; 0.128
5: differs in other angles; 0.182